Enthalpies of homolysis, calculated (gas phase, 298.15 K, from a machine-learned potential, ±1.9 kJ/mol)

[N-]=[N+]=NCCCBr:

| bond | radicals formed | enthalpy of homolysis (kJ/mol) |
| --- | --- | --- |
| C-N | [N]=[N+]=[N-] + [CH2]CCBr | 305.4 |
| C-C | [CH2]N=[N+]=[N-] + [CH2]CBr | 334.2 |
| C-C | [CH2]CN=[N+]=[N-] + [CH2]Br | 381.8 |
| C-Br | [CH2]CCN=[N+]=[N-] + [Br] (bromine atom) | 301.1 |
| C-H | [N-]=[N+]=N[CH]CCBr + [H] (hydrogen atom) | 383.0 |
| C-H | [N-]=[N+]=NC[CH]CBr + [H] (hydrogen atom) | 409.5 |
| C-H | [N-]=[N+]=NCC[CH]Br + [H] (hydrogen atom) | 416.1 |

[N-]=[N+]=NCCCC1CC1:

| bond | radicals formed | enthalpy of homolysis (kJ/mol) |
| --- | --- | --- |
| C-N | [N]=[N+]=[N-] + [CH2]CCC1CC1 | 304.6 |
| C-C | [CH2]N=[N+]=[N-] + [CH2]CC1CC1 | 342.1 |
| C-C | [CH2]CN=[N+]=[N-] + [CH2]C1CC1 | 367.3 |
| C-C | [CH2]CCN=[N+]=[N-] + [CH]1CC1 | 414.1 |
| C-H | [N-]=[N+]=N[CH]CCC1CC1 + [H] (hydrogen atom) | 381.3 |
| C-H | [N-]=[N+]=NC[CH]CC1CC1 + [H] (hydrogen atom) | 416.7 |
| C-H | [N-]=[N+]=NCC[CH]C1CC1 + [H] (hydrogen atom) | 406.4 |
| C-H | [N-]=[N+]=NCCC[C]1CC1 + [H] (hydrogen atom) | 444.1 |
| C-H | [N-]=[N+]=NCCCC1[CH]C1 + [H] (hydrogen atom) | 456.0 |